Geometry and vibrations, computed (gas phase, Å, at the energy minimum):

**O=C(O)/C=C\C(=O)OCC(F)(F)F, C6H5F3O4**

18
O=C(O)/C=C\C(=O)OCC(F)(F)F
O 0.89 2.64 -3.58
C 0.44 2.04 -2.64
O -0.49 2.57 -1.86
C 0.98 0.67 -2.36
C 0.74 -0.25 -1.41
C -0.20 -0.16 -0.28
O -0.96 0.74 -0.02
O -0.12 -1.28 0.46
C -0.93 -1.34 1.62
C -0.08 -1.03 2.83
F 0.48 0.18 2.74
F -0.84 -1.06 3.93
F 0.90 -1.92 2.98
H -0.74 1.96 -1.14
H 1.72 0.40 -3.11
H 1.29 -1.18 -1.45
H -1.75 -0.62 1.57
H -1.31 -2.35 1.71

Harmonic vibrations (cm^-1): 22, 43, 49, 73, 91, 172, 231, 264, 300, 320, 327, 398, 469, 536, 554, 592, 605, 644, 682, 780, 786, 836, 854, 863, 870, 952, 1013, 1030, 1074, 1213, 1221, 1223, 1249, 1321, 1331, 1348, 1430, 1448, 1450, 1488, 1680, 1759, 1803, 3112, 3183, 3192, 3208, 3461
Zero-point energy: 308 kJ/mol
Entropy at 298.15 K (vibrations below 60 cm^-1 counted as 60): 462.8 J/(mol K)
Rotational constants (GHz): 2.229, 0.323, 0.309

**Cc1nc(/N=C/Oc2ncsn2)cc2cncc(NO)c12, C12H10N6O2S**

31
Cc1nc(/N=C/Oc2ncsn2)cc2cncc(NO)c12
C 1.58 0.07 -1.84
C 1.01 0.31 -0.47
N -0.26 0.00 -0.35
C -0.90 0.17 0.83
N -2.26 -0.17 0.93
C -2.78 -0.78 -0.04
O -4.12 -1.04 0.04
C -4.64 -1.88 -0.88
N -5.99 -1.92 -0.95
C -6.30 -2.79 -1.87
S -4.93 -3.49 -2.61
N -3.90 -2.63 -1.66
C -0.27 0.65 1.95
C 1.09 0.98 1.86
C 1.80 1.47 2.99
N 3.06 1.79 2.97
C 3.73 1.67 1.79
C 3.15 1.22 0.62
N 3.94 1.06 -0.54
O 5.17 1.76 -0.45
C 1.78 0.84 0.63
H 2.50 -0.51 -1.80
H 0.84 -0.47 -2.42
H 1.78 1.01 -2.36
H -2.29 -1.10 -0.95
H -7.32 -3.03 -2.15
H -0.81 0.76 2.87
H 1.27 1.57 3.93
H 4.76 1.96 1.80
H 3.48 1.45 -1.35
H 5.82 1.07 -0.54

Harmonic vibrations (cm^-1): 10, 27, 38, 52, 84, 121, 125, 148, 184, 217, 233, 242, 250, 280, 294, 321, 325, 354, 359, 401, 484, 498, 506, 534, 540, 576, 585, 611, 624, 629, 673, 716, 725, 752, 789, 806, 815, 859, 859, 873, 881, 884, 913, 949, 975, 988, 1016, 1032, 1053, 1064, 1075, 1116, 1157, 1179, 1209, 1229, 1267, 1315, 1347, 1357, 1362, 1377, 1388, 1407, 1410, 1427, 1448, 1455, 1476, 1496, 1507, 1530, 1538, 1610, 1622, 1659, 1711, 3032, 3116, 3161, 3161, 3182, 3210, 3237, 3241, 3556, 3824
Zero-point energy: 584 kJ/mol
Entropy at 298.15 K (vibrations below 60 cm^-1 counted as 60): 569.9 J/(mol K)
Rotational constants (GHz): 0.825, 0.101, 0.091

**C#CCCC(=O)O/N=C\c1ccccc1, C12H11NO2**

26
C#CCCC(=O)O/N=C\c1ccccc1
C -3.75 3.65 -3.32
C -3.60 3.02 -2.30
C -3.39 2.24 -1.08
C -2.00 1.60 -1.08
C -1.80 0.80 0.18
O -2.60 0.68 1.06
O -0.60 0.15 0.34
N 0.29 0.35 -0.72
C 1.39 -0.29 -0.55
C 1.90 -1.18 0.50
C 1.22 -1.55 1.67
C 1.83 -2.40 2.58
C 3.11 -2.89 2.35
C 3.79 -2.53 1.20
C 3.19 -1.68 0.28
H -3.89 4.20 -4.21
H -4.15 1.47 -1.00
H -3.50 2.88 -0.21
H -1.22 2.35 -1.15
H -1.86 0.95 -1.94
H 2.07 -0.12 -1.38
H 0.23 -1.17 1.86
H 1.29 -2.68 3.48
H 3.57 -3.55 3.07
H 4.78 -2.91 1.01
H 3.72 -1.40 -0.62

Harmonic vibrations (cm^-1): 18, 28, 59, 73, 108, 110, 128, 185, 211, 254, 266, 333, 408, 417, 442, 506, 550, 568, 582, 587, 626, 645, 653, 702, 758, 773, 787, 823, 860, 909, 927, 959, 965, 994, 996, 1015, 1017, 1041, 1053, 1079, 1113, 1176, 1180, 1196, 1211, 1217, 1308, 1315, 1330, 1359, 1385, 1409, 1458, 1484, 1485, 1530, 1624, 1648, 1678, 1828, 2178, 3068, 3083, 3105, 3127, 3157, 3177, 3189, 3201, 3211, 3263, 3465
Zero-point energy: 530 kJ/mol
Entropy at 298.15 K (vibrations below 60 cm^-1 counted as 60): 500.5 J/(mol K)
Rotational constants (GHz): 2.050, 0.216, 0.196

**CN(c1ccccc1C(F)F)[C@]12CCCCC[C@H]1CNCN2, C17H25F2N3**

47
CN(c1ccccc1C(F)F)[C@]12CCCCC[C@H]1CNCN2
C 0.35 -2.66 -0.57
N 0.53 -1.26 -0.20
C 1.36 -1.08 0.94
C 1.16 -1.83 2.11
C 1.99 -1.68 3.21
C 3.04 -0.76 3.18
C 3.28 -0.05 2.01
C 2.47 -0.23 0.89
C 2.86 0.42 -0.39
F 4.22 0.49 -0.50
F 2.42 1.72 -0.47
C -0.59 -0.33 -0.60
C -0.29 0.04 -2.07
C -1.37 0.81 -2.83
C -1.21 2.32 -2.76
C -0.80 2.82 -1.37
C -1.48 2.07 -0.22
C -0.68 0.88 0.35
C -1.29 0.48 1.70
N -2.56 -0.24 1.60
C -2.38 -1.38 0.73
N -1.89 -0.98 -0.58
H 1.29 -3.18 -0.44
H 0.09 -2.73 -1.63
H -0.42 -3.19 -0.00
H 0.34 -2.53 2.16
H 1.81 -2.26 4.10
H 3.68 -0.63 4.04
H 4.13 0.62 1.95
H 2.48 -0.11 -1.26
H 0.65 0.59 -2.10
H -0.10 -0.91 -2.58
H -1.34 0.51 -3.88
H -2.34 0.51 -2.45
H -0.46 2.65 -3.48
H -2.15 2.79 -3.06
H -1.05 3.88 -1.30
H 0.28 2.75 -1.24
H -2.48 1.75 -0.51
H -1.61 2.77 0.62
H 0.33 1.25 0.54
H -1.45 1.38 2.30
H -0.61 -0.16 2.26
H -3.26 0.37 1.18
H -3.33 -1.90 0.60
H -1.69 -2.06 1.25
H -1.93 -1.74 -1.24

Harmonic vibrations (cm^-1): 35, 62, 66, 74, 101, 127, 135, 145, 182, 197, 210, 226, 238, 244, 253, 285, 308, 322, 340, 353, 370, 377, 417, 433, 442, 477, 495, 534, 545, 560, 574, 574, 625, 644, 662, 689, 751, 765, 769, 787, 807, 834, 856, 860, 882, 886, 893, 915, 936, 964, 974, 982, 998, 1002, 1020, 1040, 1051, 1063, 1064, 1081, 1090, 1096, 1110, 1138, 1144, 1146, 1155, 1168, 1172, 1178, 1193, 1204, 1221, 1231, 1238, 1246, 1270, 1298, 1302, 1306, 1316, 1324, 1336, 1357, 1366, 1367, 1376, 1388, 1394, 1397, 1401, 1405, 1409, 1414, 1461, 1471, 1485, 1487, 1492, 1495, 1498, 1500, 1508, 1512, 1515, 1516, 1525, 1531, 1623, 1649, 2985, 2992, 3024, 3026, 3034, 3044, 3051, 3060, 3061, 3067, 3069, 3086, 3089, 3091, 3092, 3102, 3117, 3118, 3140, 3181, 3192, 3200, 3212, 3508, 3540
Zero-point energy: 1077 kJ/mol
Entropy at 298.15 K (vibrations below 60 cm^-1 counted as 60): 591.4 J/(mol K)
Rotational constants (GHz): 0.398, 0.268, 0.209

**CN(c1ccccc1C(F)F)[C@]12CCCCC[C@@H]1CNCN2, C17H25F2N3**

47
CN(c1ccccc1C(F)F)[C@]12CCCCC[C@@H]1CNCN2
C 0.86 1.06 1.43
N 0.49 -0.10 0.63
C 1.38 -1.21 0.78
C 2.27 -1.65 -0.21
C 3.13 -2.71 0.02
C 3.15 -3.35 1.25
C 2.27 -2.94 2.24
C 1.38 -1.89 2.00
C 0.41 -1.53 3.08
F -0.09 -2.65 3.67
F 1.03 -0.83 4.09
C -0.22 0.13 -0.64
C 0.66 0.80 -1.73
C -0.04 1.60 -2.83
C -0.39 3.04 -2.46
C -1.56 3.23 -1.51
C -1.40 2.47 -0.20
C -1.52 0.95 -0.42
C -2.41 0.23 0.58
N -2.74 -1.08 0.01
C -1.55 -1.88 -0.25
N -0.60 -1.20 -1.12
H 1.38 1.82 0.85
H 1.53 0.74 2.22
H -0.02 1.51 1.89
H 2.29 -1.15 -1.17
H 3.80 -3.02 -0.76
H 3.83 -4.17 1.43
H 2.24 -3.45 3.20
H -0.42 -0.93 2.73
H 1.23 0.00 -2.20
H 1.39 1.45 -1.24
H 0.65 1.64 -3.68
H -0.93 1.07 -3.19
H -0.60 3.59 -3.38
H 0.50 3.51 -2.03
H -1.67 4.30 -1.29
H -2.49 2.92 -1.99
H -2.19 2.78 0.50
H -0.46 2.76 0.26
H -2.05 0.83 -1.36
H -1.92 0.16 1.56
H -3.34 0.79 0.71
H -3.36 -1.59 0.63
H -1.02 -2.15 0.67
H -1.86 -2.80 -0.74
H -1.01 -1.10 -2.04

Harmonic vibrations (cm^-1): 26, 47, 61, 79, 85, 112, 144, 158, 172, 194, 202, 220, 256, 267, 289, 295, 325, 335, 342, 350, 370, 377, 414, 430, 453, 476, 505, 516, 542, 559, 568, 575, 594, 630, 660, 684, 761, 763, 782, 796, 807, 834, 844, 856, 862, 882, 902, 925, 953, 965, 967, 989, 998, 1006, 1019, 1054, 1065, 1067, 1081, 1090, 1093, 1122, 1124, 1128, 1143, 1145, 1152, 1168, 1173, 1181, 1190, 1212, 1223, 1229, 1239, 1248, 1267, 1289, 1306, 1311, 1316, 1323, 1336, 1345, 1361, 1378, 1386, 1387, 1394, 1395, 1402, 1407, 1410, 1426, 1472, 1474, 1479, 1488, 1491, 1492, 1494, 1498, 1501, 1503, 1514, 1515, 1525, 1538, 1624, 1652, 2969, 2988, 3008, 3016, 3016, 3019, 3032, 3036, 3040, 3063, 3066, 3068, 3070, 3070, 3096, 3102, 3122, 3138, 3149, 3184, 3195, 3210, 3262, 3516, 3520
Zero-point energy: 1077 kJ/mol
Entropy at 298.15 K (vibrations below 60 cm^-1 counted as 60): 592.1 J/(mol K)
Rotational constants (GHz): 0.479, 0.209, 0.186

**Nc1ccc(COC(=S)Cc2ccccc2)cc1, C15H15NOS**

33
Nc1ccc(COC(=S)Cc2ccccc2)cc1
N -3.92 1.46 -1.39
C -2.68 0.84 -1.56
C -1.95 1.01 -2.74
C -0.74 0.35 -2.92
C -0.24 -0.50 -1.94
C 1.06 -1.23 -2.15
O 1.88 -1.18 -0.97
C 2.48 -0.03 -0.66
S 2.58 1.29 -1.61
C 3.01 -0.12 0.75
C 1.84 -0.17 1.71
C 1.10 0.98 1.96
C -0.02 0.93 2.79
C -0.40 -0.27 3.37
C 0.34 -1.43 3.12
C 1.45 -1.37 2.29
C -0.96 -0.67 -0.76
C -2.17 -0.00 -0.57
H -4.18 1.61 -0.43
H -4.03 2.30 -1.93
H -2.33 1.67 -3.51
H -0.18 0.52 -3.82
H 1.60 -0.81 -3.00
H 0.90 -2.29 -2.31
H 3.61 -1.03 0.84
H 3.64 0.74 0.94
H 1.39 1.91 1.49
H -0.59 1.83 2.97
H -1.27 -0.31 4.02
H 0.05 -2.36 3.57
H 2.02 -2.27 2.09
H -0.58 -1.30 0.02
H -2.71 -0.14 0.36

Harmonic vibrations (cm^-1): 18, 28, 35, 44, 51, 83, 130, 183, 251, 259, 270, 282, 327, 358, 387, 404, 410, 414, 480, 490, 509, 536, 620, 627, 628, 646, 652, 708, 719, 734, 782, 792, 828, 834, 842, 856, 859, 918, 932, 948, 973, 988, 1005, 1015, 1019, 1029, 1035, 1050, 1097, 1098, 1144, 1145, 1173, 1197, 1200, 1216, 1234, 1246, 1267, 1295, 1306, 1330, 1334, 1350, 1359, 1364, 1415, 1473, 1478, 1488, 1495, 1532, 1561, 1633, 1636, 1651, 1657, 1675, 3064, 3070, 3127, 3141, 3168, 3169, 3174, 3177, 3183, 3186, 3186, 3196, 3206, 3566, 3668
Zero-point energy: 702 kJ/mol
Entropy at 298.15 K (vibrations below 60 cm^-1 counted as 60): 538.1 J/(mol K)
Rotational constants (GHz): 0.476, 0.339, 0.240